Calculated geometry (isolated molecules, Å, at the energy minimum)

O=[N+]([O-])[C@@H]1S[C@@H]2Nc3cnnnc3[C@H]12, C6H5N5O2S

Rotational constants (GHz): 0.981, 0.667, 0.470

19
C6H5N5O2S
C 0.0126 0.7368 0.3865
S -0.2179 -1.9369 -1.4618
N -2.2986 -0.9468 0.1686
C 1.3426 0.3412 0.4956
H 0.9699 -0.1250 -2.6315
N -0.6673 1.3034 1.3542
C 1.9140 0.5390 1.7317
H -0.8088 1.3425 -1.5197
C -0.4956 0.4390 -1.0007
C 0.7065 -0.3386 -1.6021
H 2.5982 -0.7613 -0.7308
N -0.0496 1.4888 2.5341
C -1.5040 -0.7209 -1.0918
H -2.2501 -0.6043 -1.8690
N 1.1916 1.1077 2.7129
O -1.8156 -1.6305 1.0494
N 1.8237 -0.1196 -0.7101
H 2.9284 0.2691 1.9875
O -3.3802 -0.3837 0.1969

O=[N+]([O-])[C@@H]1S[C@H]2Nc3cnnnc3[C@@H]21, C6H5N5O2S

Rotational constants (GHz): 1.282, 0.464, 0.372

19
C6H5N5O2S
C -0.4452 1.3160 0.7929
C 0.0942 0.0294 1.0186
N 0.7526 -0.3085 2.0979
N 0.9590 0.6430 3.0315
C -0.2193 2.2217 1.7969
S -1.1049 -0.9491 -2.3998
H 0.4746 0.6272 -1.5458
C -0.4337 -0.7539 -0.1441
H -0.5192 -2.8803 -0.9015
H -1.4801 -0.9466 0.1243
O 1.5462 -3.0793 -2.1373
C -0.1471 -1.8877 -1.1221
O 2.0663 -1.1578 -1.2623
N -1.1325 1.4164 -0.4374
C -0.5109 0.3325 -1.1867
H -1.1044 2.3323 -0.8605
N 0.4847 1.8521 2.8870
N 1.2831 -2.0534 -1.5364
H -0.5632 3.2462 1.7848

O=[N+]([O-])[C@@H]1S[C@H]2Nc3cnnnc3[C@H]21, C6H5N5O2S

Rotational constants (GHz): 1.391, 0.443, 0.384

19
C6H5N5O2S
O 0.5044 -3.8628 1.2209
C -0.8686 0.3423 -0.4068
N -1.9345 -0.0330 -1.0707
C -0.6002 2.2373 -1.7522
C -0.2465 -0.3782 0.7609
H 1.4979 0.5233 1.8869
C 1.0900 0.3903 0.8927
N 0.9072 1.6386 0.1950
N -2.3439 0.7381 -2.0955
C -0.1330 1.4903 -0.6957
N 0.4581 -2.6793 1.5027
S 1.9607 -0.9872 -0.0215
H 1.7095 2.1946 -0.0479
H -0.8919 -0.4008 1.6366
O 0.5288 -2.2044 2.6255
H -0.1445 3.1503 -2.1069
H -0.1381 -2.2676 -0.4561
C 0.3420 -1.7229 0.3493
N -1.6974 1.8311 -2.4172

C#Cc1cocc1N, C6H5NO

Rotational constants (GHz): 3.682, 1.911, 1.260

13
C6H5NO
N 0.2536 -1.8717 -0.2128
H -2.5925 -1.2597 0.5271
H 1.2410 -1.7440 -0.0525
C 0.0549 0.6189 -0.0571
C 1.4020 0.9461 -0.3511
C -1.7903 -0.5673 0.3587
C -0.4777 -0.7156 0.0483
H -1.0572 2.5295 0.2359
H -0.0829 -2.6854 0.2747
C -0.9866 1.4586 0.1995
H 3.5805 1.3676 -0.8237
O -2.1096 0.7650 0.4523
C 2.5646 1.1581 -0.5993

C=C(C)[C@H]1C=C[C@@H](Cc2ccccc2)C=C1, C16H18

Rotational constants (GHz): 0.760, 0.473, 0.370

34
C16H18
H -4.5075 0.7025 0.7540
C -1.7567 -0.4896 -1.0083
C 1.1118 1.0293 1.7534
H 1.1429 -2.2585 -3.4693
C 2.3548 0.4907 1.0045
H 1.5114 1.5516 2.6319
H -2.6077 1.2954 1.8278
C -3.9261 0.2082 -0.0131
C 1.3902 -1.7076 -2.5728
C -1.0775 -0.1614 1.9855
C -0.9525 1.9478 0.6762
H -1.0697 0.2201 -1.4715
H 1.5346 0.1845 -3.5770
H 1.9040 -2.1765 0.7431
C 1.4977 -2.3670 -1.3533
C 1.8175 -1.6558 -0.2019
C -1.8459 0.8483 1.1790
C 0.3533 2.0253 0.9301
H 2.9968 1.3389 0.7578
H -1.6477 -0.9965 2.3758
C -2.5924 0.1830 0.0367
H -1.4278 2.7130 0.0731
H 0.7010 -0.8510 2.8366
C 1.9283 0.3702 -1.4772
H 2.9155 -0.1470 1.6910
C 1.6093 -0.3357 -2.6321
H 0.9222 2.8589 0.5319
C 0.2285 -0.0796 2.2377
C 2.0346 -0.2783 -0.2467
H -2.3792 -0.9329 -1.7828
H -4.4659 -0.2637 -0.8228
H 2.1019 1.4372 -1.5321
H -1.1339 -1.2693 -0.5669
H 1.3342 -3.4344 -1.2982

C=C/C=C(\O)C(=O)[S@@](C)=O, C6H8O3S

Rotational constants (GHz): 1.743, 0.766, 0.565

18
C6H8O3S
C -0.8404 0.1813 -0.6017
O 1.1700 0.5355 1.9544
H -2.6037 -0.2722 -1.0496
O -1.7966 -0.0479 -1.5342
H 2.8348 1.2361 -1.8623
H 0.0612 -1.3764 3.8406
H -1.4736 -1.6126 2.9491
C 0.4177 0.5415 -0.9436
H 1.1262 0.6983 -0.1433
O -2.4497 -0.3329 1.0061
C -0.4198 -1.3627 2.8664
S -0.2617 0.3273 2.2645
C -1.3005 -0.0084 0.7703
H 0.1020 -2.0228 2.1772
C 0.8389 0.7131 -2.3136
H 0.1041 0.5450 -3.0893
C 2.0932 1.0670 -2.6313
H 2.3979 1.1907 -3.6595